Proton affinities, calculated (isolated molecules, 298.15 K, ±3 kJ/mol)

C[Si](C)(C)Cc1cccc(S(C)(=O)=O)c1

ion formed,atom,proton affinity (kJ/mol)
C[Si](C)(C)Cc1cccc(S(C)(=O)=[OH+])c1,O,843.4

Cc1ccc(-c2cccc(CC#N)c2)cc1

ion formed,atom,proton affinity (kJ/mol)
Cc1ccc(-c2cccc(CC#[NH+])c2)cc1,N,811.9